One bond to hydrogen stretched or pressed, calculated positions (Å) and forces (eV/Å, ±0.009). Atoms in the order of the SMILES, hydrogens last

| molecule | bond | relaxed length (Å) | length (Å) | force on H, away from its neighbour (eV/Å) | energy above the relaxed shape (eV) |
| --- | --- | --- | --- | --- | --- |
| C=C[C@@H](S/C=C/CC#N)[C@H]1CO1 | C6–H18 | 1.083 | 1.299 | -4.132 | 0.549 |
| O=C(O)/C(=C/Br)C1CC1 | C5–H11 | 1.077 | 0.948 | 6.854 | 0.391 |

C=C[C@@H](S/C=C/CC#N)[C@H]1CO1

atom x y z Fx Fy Fz
C1 1.773 1.057 1.016 -0.014 -0.022 0.006
C2 1.703 0.014 0.189 0.014 0.019 -0.001
C3 0.704 -1.086 0.333 0.032 -0.008 -0.029
S4 -0.462 -1.104 -1.078 -0.004 -0.003 -0.003
C5 -1.178 0.474 -0.878 -0.051 -0.180 -0.208
C6 -2.078 0.990 -1.716 -1.102 -1.831 -2.980
C7 -2.717 2.341 -1.531 -0.095 -0.072 -0.200
C8 -2.246 3.034 -0.333 0.019 -0.030 0.001
N9 -1.854 3.555 0.621 0.009 0.014 0.019
C10 1.375 -2.433 0.353 -0.017 0.017 0.007
C11 1.760 -3.047 1.620 0.005 0.004 0.011
O12 0.617 -3.510 0.892 0.010 -0.002 0.002
H13 2.503 1.839 0.873 0.007 0.006 -0.003
H14 1.095 1.157 1.854 0.005 0.001 -0.006
H15 2.378 -0.061 -0.657 -0.014 -0.002 0.011
H16 0.126 -0.968 1.249 -0.018 -0.005 0.022
H17 -0.850 1.033 -0.009 -0.020 0.040 -0.006
H18 -2.462 0.332 -2.768 1.234 2.075 3.353
H19 -3.802 2.244 -1.463 0.006 0.000 0.003
H20 -2.516 2.980 -2.394 0.000 -0.013 0.014
H21 1.940 -2.686 -0.539 0.005 -0.006 -0.008
H22 1.534 -2.528 2.543 -0.001 -0.004 -0.005
H23 2.595 -3.736 1.649 -0.009 0.001 -0.003

O=C(O)/C(=C/Br)C1CC1

atom x y z Fx Fy Fz
O1 -0.890 1.736 1.403 0.002 0.017 -0.007
C2 -0.871 0.535 1.466 -0.010 0.013 0.019
O3 -1.171 -0.130 2.605 0.014 -0.047 -0.031
C4 -0.537 -0.358 0.322 0.046 0.004 -0.143
C5 -0.753 -1.670 0.471 2.206 2.828 -5.685
Br6 -0.517 -2.923 -0.898 0.003 -0.006 -0.010
C7 -0.064 0.292 -0.925 -0.015 0.010 0.033
C8 1.246 -0.122 -1.539 0.003 -0.013 -0.016
C9 1.116 1.218 -0.879 0.000 0.012 0.018
H10 -1.386 0.551 3.254 -0.005 -0.003 0.002
H11 -1.064 -2.051 1.281 -2.250 -2.819 5.829
H12 -0.852 0.566 -1.614 -0.004 0.002 -0.004
H13 1.813 -0.880 -1.021 0.006 -0.003 0.000
H14 1.299 -0.169 -2.616 -0.001 -0.001 0.006
H15 1.597 1.356 0.077 -0.004 -0.001 -0.007
H16 1.076 2.101 -1.497 0.008 0.010 -0.004